# Proton affinities (computed, isolated molecules, 298.15 K, machine-learned potential, ±0.4 kcal/mol)

## O=C1CC(CF)N1

| ion formed | atom | proton affinity (kcal/mol) |
| --- | --- | --- |
| [OH+]=C1CC(CF)N1 | O | 204.6 |

## O=C1CC(CO)N1

| ion formed | atom | proton affinity (kcal/mol) |
| --- | --- | --- |
| OCC1CC(=[OH+])N1 | O | 209.4 |